Calculated conformers (isolated molecules, atoms numbered as in the SMILES, hydrogens last, ±0.4 kJ/mol):

C1CC[C@H]2CCCCC[C@@]23CCC[C@H]3CC1

conformer: shape | relative energy (kJ/mol)
1: differs in other angles | 0.0
2: differs in other angles | 1.2
3: differs in other angles | 8.1
4: differs in other angles | 9.7
5: differs in other angles | 15.9

C1CC[C@H]2CCCCC[C@@]23CCC[C@@H]3CC1

1: differs in other angles | 0.0
2: differs in other angles | 8.2
3: differs in other angles | 10.7
4: differs in other angles | 19.5
5: differs in other angles | 20.4

O=[N+]([O-])CC[C@H](Cl)[C@H]1CO1

1: O1-N2-C4-C5 -83°; N2-C4-C5-C6 -67°; C4-C5-C6-Cl7 -65°; C5-C6-C8-C9 -143° | 0.0
2: O1-N2-C4-C5 -82°; N2-C4-C5-C6 -178°; C4-C5-C6-Cl7 -64°; C5-C6-C8-C9 -144° | 2.5
3: O1-N2-C4-C5 -18°; N2-C4-C5-C6 -83°; C4-C5-C6-Cl7 -178°; C5-C6-C8-C9 -147° | 2.7
4: O1-N2-C4-C5 -92°; N2-C4-C5-C6 177°; C4-C5-C6-Cl7 -178°; C5-C6-C8-C9 -149° | 2.7
5: O1-N2-C4-C5 -97°; N2-C4-C5-C6 73°; C4-C5-C6-Cl7 -167°; C5-C6-C8-C9 -143° | 3.9

CC(=O)N[C@H]1C[C@H](S(C)(=O)=O)CO1

1: C1-C2-N4-C5 -178°; C2-N4-C5-C6 -49°; C6-C7-S8-C9 -61° | 0.0
2: C1-C2-N4-C5 -169°; C2-N4-C5-C6 -51°; C6-C7-S8-C9 71° | 1.1
3: C1-C2-N4-C5 -174°; C2-N4-C5-C6 -54°; C6-C7-S8-C9 178° | 3.4
4: C1-C2-N4-C5 -170°; C2-N4-C5-C6 -61°; C6-C7-S8-C9 78° | 3.8
5: C1-C2-N4-C5 -172°; C2-N4-C5-C6 -60°; C6-C7-S8-C9 -176° | 4.0